Tautomers (calculated, isolated molecules, 298.15 K, ±0.4 kcal/mol)

{"tautomer_a": "CCC(=O)C=CCCO", "tautomer_b": "CC=C(O)CC=CCO", "delta_h_a_to_b_kcal_per_mol": 12.0, "delta_g_a_to_b_kcal_per_mol": 11.8, "b_at_equilibrium": "<1"}
{"tautomer_a": "CCC(=O)C=CCCO", "tautomer_b": "CC=C(O)C=CCCO", "delta_h_a_to_b_kcal_per_mol": 8.7, "delta_g_a_to_b_kcal_per_mol": 7.6, "b_at_equilibrium": "<1"}
{"tautomer_a": "CCC(=O)C=CCCO", "tautomer_b": "CCC(=O)CC=CCO", "delta_h_a_to_b_kcal_per_mol": 2.1, "delta_g_a_to_b_kcal_per_mol": 2.3, "b_at_equilibrium": 2}
{"tautomer_a": "CCC(=O)C=CCCO", "tautomer_b": "CCC(O)=CC=CCO", "delta_h_a_to_b_kcal_per_mol": 9.1, "delta_g_a_to_b_kcal_per_mol": 9.3, "b_at_equilibrium": "<1"}
{"tautomer_a": "CC(=O)Oc1ccc2ccc(C=O)cc2n1", "tautomer_b": "C=C(O)Oc1ccc2ccc(C=O)cc2n1", "delta_h_a_to_b_kcal_per_mol": 20.0, "delta_g_a_to_b_kcal_per_mol": 21.0, "b_at_equilibrium": "<1"}